Reaction enthalpies from bond strengths (computed, isolated molecules, 298.15 K, bond dissociation enthalpies in kJ/mol, ±2 kJ/mol)

COCN(C)C(=O)CC(C)=O + S (hydrogen sulfide) -> CS (methanethiol) + CC(=O)CC(=O)N(C)CO
Broken: C-O in COCN(C)C(=O)CC(C)=O 354.9, S-H in S (hydrogen sulfide) 380.5
Formed: C-S in CS (methanethiol) 311.1, O-H in CC(=O)CC(=O)N(C)CO 453.5
ΔH = 735.4 - 764.6 = -29.2 kJ/mol

COCN(C)C(=O)CC=O + [H][H] (hydrogen) -> C (methane) + COCNC(=O)CC=O
Broken: C-N in COCN(C)C(=O)CC=O 384.8, H-H in [H][H] (hydrogen) 435.4
Formed: C-H in C (methane) 438.0, N-H in COCNC(=O)CC=O 464.4
ΔH = 820.2 - 902.4 = -82.2 kJ/mol